Conformers, calculated (gas phase, atoms numbered as in the SMILES, hydrogens last, ±0.4 kJ/mol)

C[Si](C)(C)[C@@]12CCC[C@H]3CCCCC[C@H]3[C@@H]1CC2:

conformer: shape; energy above the lowest (kJ/mol)
- 1: C1-Si2-C5-C6 46°; 0.00
- 2: C1-Si2-C5-C6 56°; 1.13
- 3: C1-Si2-C5-C6 -49°; 4.13
- 4: C1-Si2-C5-C6 71°; 5.03
- 5: C1-Si2-C5-C6 174°; 6.01

C[Si](C)(C)[C@@]12CCCC[C@@H](C(F)F)C[C@@H]1OC[C@H](B(O)O)CN2:

conformer: shape | energy above the lowest (kJ/mol)
- 1: C1-Si2-C5-C6 56°; C9-C10-C11-F12 -175°; C17-C18-B19-O20 82°; C18-B19-O20-H49 -177°; C18-B19-O21-H50 3°; hydrogen bond O21-H···N23 1.87 Å | 0.00
- 2: C1-Si2-C5-C6 175°; C9-C10-C11-F12 60°; C17-C18-B19-O20 -172°; C18-B19-O20-H49 180°; C18-B19-O21-H50 179° | 31.87
- 3: C1-Si2-C5-C6 36°; C9-C10-C11-F12 -56°; C17-C18-B19-O20 -15°; C18-B19-O20-H49 0°; C18-B19-O21-H50 -3° | 47.20
- 4: C1-Si2-C5-C6 81°; C9-C10-C11-F12 -60°; C17-C18-B19-O20 173°; C18-B19-O20-H49 -3°; C18-B19-O21-H50 2° | 57.58